Conformers, calculated (gas phase, atoms numbered as in the SMILES, hydrogens last, ±0.1 kcal/mol):

O=C(Cc1nnn[nH]1)[C@@H]1CCC[C@H](C(=O)N[C@H]2CCCCNC2)N1:

conformer	shape	ΔE (kcal/mol)
1	O1-C2-C3-C4 13°; C2-C3-C4-N5 166°; O1-C2-C9-C10 -85°; C12-C13-C14-O15 -161°; C13-C14-N16-C17 177°; C2 on C9 equatorial; C14 on C13 equatorial; hydrogen bond N8-H···O1 2.11 Å	0.00
2	O1-C2-C3-C4 3°; C2-C3-C4-N5 174°; O1-C2-C9-C10 -74°; C12-C13-C14-O15 31°; C13-C14-N16-C17 180°; C2 on C9 equatorial; C14 on C13 equatorial; hydrogen bond N8-H···O1 2.11 Å	0.25
3	O1-C2-C3-C4 -13°; C2-C3-C4-N5 -166°; O1-C2-C9-C10 95°; C12-C13-C14-O15 -89°; C13-C14-N16-C17 -173°; hydrogen bond N8-H···O1 2.12 Å; hydrogen bond N24-H···O15 2.17 Å	0.88
4	O1-C2-C3-C4 14°; C2-C3-C4-N5 168°; O1-C2-C9-C10 9°; C12-C13-C14-O15 -76°; C13-C14-N16-C17 -176°; C2 on C9 equatorial; C14 on C13 equatorial; hydrogen bond N8-H···O1 2.13 Å	1.14
5	O1-C2-C3-C4 19°; C2-C3-C4-N5 158°; O1-C2-C9-C10 138°; C12-C13-C14-O15 -8°; C13-C14-N16-C17 -180°; C2 on C9 equatorial; C14 on C13 equatorial; hydrogen bond N8-H···O1 2.16 Å	2.87

CC#C/C(CP(C)C)=N/C:

conformer	shape	ΔE (kcal/mol)
1	C3-C4-C5-P6 -87°; C4-C5-P6-C7 -47°	0.00
2	C3-C4-C5-P6 95°; C4-C5-P6-C7 -72°	0.02
3	C3-C4-C5-P6 -87°; C4-C5-P6-C7 53°	0.04
4	C3-C4-C5-P6 -83°; C4-C5-P6-C7 -46°	0.35
5	C3-C4-C5-P6 67°; C4-C5-P6-C7 171°	0.85

CC#C/C(CP(C)C)=N\C:

conformer	shape	ΔE (kcal/mol)
1	C3-C4-C5-P6 -74°; C4-C5-P6-C7 -75°	0.00
2	C3-C4-C5-P6 -73°; C4-C5-P6-C7 -72°	0.02
3	C3-C4-C5-P6 -78°; C4-C5-P6-C7 -77°	0.03
4	C3-C4-C5-P6 89°; C4-C5-P6-C7 56°	0.37

NCc1cc(O)cc(C(F)(F)F)c1:

conformer	shape	ΔE (kcal/mol)
1	H14-N1-C2-C3 -173°; N1-C2-C3-C4 35°; C4-C5-O6-H19 0°; C7-C8-C9-F10 149°	0.00
2	H14-N1-C2-C3 70°; N1-C2-C3-C4 35°; C4-C5-O6-H19 -1°; C7-C8-C9-F10 96°	0.00
3	H14-N1-C2-C3 70°; N1-C2-C3-C4 33°; C4-C5-O6-H19 180°; C7-C8-C9-F10 151°	0.39
4	H14-N1-C2-C3 -58°; N1-C2-C3-C4 91°; C4-C5-O6-H19 0°; C7-C8-C9-F10 89°	0.90

CC(=O)C[C@@H](N)P(C)C:

conformer	shape	ΔE (kcal/mol)
1	C1-C2-C4-C5 -180°; C2-C4-C5-N6 66°; C4-C5-N6-H16 -65°; C4-C5-P7-C8 -174°; hydrogen bond N6-H···O3 2.28 Å	0.00
2	C1-C2-C4-C5 -177°; C2-C4-C5-N6 66°; C4-C5-N6-H16 -69°; C4-C5-P7-C8 -42°	0.48
3	C1-C2-C4-C5 -175°; C2-C4-C5-N6 65°; C4-C5-N6-H16 -66°; C4-C5-P7-C8 176°	0.70
4	C1-C2-C4-C5 94°; C2-C4-C5-N6 65°; C4-C5-N6-H16 64°; C4-C5-P7-C8 65°	1.31
5	C1-C2-C4-C5 94°; C2-C4-C5-N6 65°; C4-C5-N6-H16 -58°; C4-C5-P7-C8 179°	1.75

CC(=O)[C@@H]1CCC[C@@H]1c1ccccc1:

conformer	shape	ΔE (kcal/mol)
1	C1-C2-C4-C5 -147°; C7-C8-C9-C10 -37°	0.00
2	C1-C2-C4-C5 -164°; C7-C8-C9-C10 120°	0.99
3	C1-C2-C4-C5 178°; C7-C8-C9-C10 93°	1.06
4	C1-C2-C4-C5 20°; C7-C8-C9-C10 154°	1.37
5	C1-C2-C4-C5 66°; C7-C8-C9-C10 -168°	2.50